Computed positions (Å) and forces (kcal/mol/Å, ±0.2), a distorted molecule. Atoms in the order of the SMILES, hydrogens last

C[Si](C)(C)[C@H]1CC[C@@H](B(O)O)C1=O

Energy above the relaxed shape: 248.3 kcal/mol

atom x y z Fx Fy Fz
C1 1.940 -0.074 -0.294 -126.0 94.3 19.4
Si2 0.750 -1.053 1.042 74.8 40.2 11.3
C3 1.108 -2.834 0.803 -352.6 36.9 -42.6
C4 1.321 -0.568 2.820 -181.1 161.0 -170.3
C5 -0.961 -0.498 0.791 81.3 133.1 -79.5
C6 -1.413 0.966 1.198 -126.5 -128.1 -534.3
C7 -1.067 1.916 -0.076 13.1 -135.0 9.2
C8 -1.477 0.941 -1.297 32.4 99.1 44.9
B9 -0.654 1.185 -2.560 -9.5 250.5 77.9
O10 -0.129 2.569 -2.924 -30.0 -45.3 30.3
O11 -0.231 0.337 -3.279 43.6 -238.2 -166.5
C12 -1.045 -0.336 -0.814 -75.8 -76.6 46.3
O13 -1.200 -1.347 -1.479 22.4 -10.0 -11.5
H14 1.679 -0.282 -1.346 -4.5 9.9 9.2
H15 2.833 -0.432 -0.181 124.3 -52.2 19.9
H16 2.101 1.155 -0.083 -19.1 -75.7 -16.5
H17 0.260 -3.316 1.572 59.3 20.5 -30.1
H18 1.967 -3.073 0.977 219.7 -78.2 30.3
H19 0.427 -3.089 -0.160 60.3 2.4 34.1
H20 0.655 -0.858 3.477 -72.8 -32.8 80.9
H21 1.210 0.794 2.752 4.2 -89.7 8.1
H22 2.189 -0.670 3.045 239.1 -37.2 62.2
H23 -1.717 -1.080 0.880 -104.5 -101.3 25.9
H24 -2.421 0.927 1.295 -73.3 0.9 -0.6
H25 -1.108 1.115 1.916 230.6 132.3 509.5
H26 -1.607 2.723 0.077 -57.5 93.4 -2.0
H27 -0.045 2.129 -0.221 26.1 8.7 9.9
H28 -2.485 1.186 -1.564 -22.6 -22.6 3.6
H29 0.436 2.576 -3.711 -10.1 -10.1 9.9
H30 -0.709 -0.579 -3.249 34.8 49.8 11.0